# Conformers (calculated, isolated molecules, atoms numbered as in the SMILES, hydrogens last, ±0.1 kcal/mol)

## C=C[C@H](CO)S/C=C\CC(=O)O

conformer: shape | ΔE (kcal/mol)
- 1: C1-C2-C3-C4 11°; C2-C3-C4-O5 175°; C3-C4-O5-H19 46°; C2-C3-S6-C7 60°; C3-S6-C7-C8 109° | 0.00
- 2: C1-C2-C3-C4 -117°; C2-C3-C4-O5 64°; C3-C4-O5-H19 -55°; C2-C3-S6-C7 -65°; C3-S6-C7-C8 -157° | 0.03
- 3: C1-C2-C3-C4 -122°; C2-C3-C4-O5 173°; C3-C4-O5-H19 54°; C2-C3-S6-C7 -73°; C3-S6-C7-C8 176° | 0.24
- 4: C1-C2-C3-C4 -131°; C2-C3-C4-O5 -60°; C3-C4-O5-H19 -54°; C2-C3-S6-C7 -173°; C3-S6-C7-C8 -151° | 1.18
- 5: C1-C2-C3-C4 -123°; C2-C3-C4-O5 172°; C3-C4-O5-H19 54°; C2-C3-S6-C7 -73°; C3-S6-C7-C8 176° | 1.28

## C=C[C@H](CO)S/C=C/CC(C)=O

- 1: C1-C2-C3-C4 8°; C2-C3-C4-O5 175°; C3-C4-O5-H19 51°; C2-C3-S6-C7 63°; C3-S6-C7-C8 140° | 0.00
- 2: C1-C2-C3-C4 -133°; C2-C3-C4-O5 -60°; C3-C4-O5-H19 -54°; C2-C3-S6-C7 -175°; C3-S6-C7-C8 -140° | 0.96
- 3: C1-C2-C3-C4 8°; C2-C3-C4-O5 175°; C3-C4-O5-H19 55°; C2-C3-S6-C7 57°; C3-S6-C7-C8 -172° | 1.05
- 4: C1-C2-C3-C4 -124°; C2-C3-C4-O5 175°; C3-C4-O5-H19 50°; C2-C3-S6-C7 -90°; C3-S6-C7-C8 63° | 1.34

## C=C[C@H](CO)S/C=C/CCO

- 1: C1-C2-C3-C4 -114°; C2-C3-C4-O5 -172°; C3-C4-O5-H18 62°; C2-C3-S6-C7 -154°; C3-S6-C7-C8 -128°; hydrogen bond O11-H···O5 2.10 Å | 0.00
- 2: C1-C2-C3-C4 -124°; C2-C3-C4-O5 173°; C3-C4-O5-H18 55°; C2-C3-S6-C7 -71°; C3-S6-C7-C8 -21° | 0.00
- 3: C1-C2-C3-C4 -132°; C2-C3-C4-O5 -61°; C3-C4-O5-H18 -53°; C2-C3-S6-C7 -177°; C3-S6-C7-C8 -136° | 1.74
- 4: C1-C2-C3-C4 6°; C2-C3-C4-O5 60°; C3-C4-O5-H18 66°; C2-C3-S6-C7 61°; C3-S6-C7-C8 146° | 1.90
- 5: C1-C2-C3-C4 15°; C2-C3-C4-O5 166°; C3-C4-O5-H18 -82°; C2-C3-S6-C7 -170°; C3-S6-C7-C8 -138°; hydrogen bond O11-H···O5 2.09 Å | 3.06

## C=C[C@H](CO)S/C=C\CCO

- 1: C1-C2-C3-C4 7°; C2-C3-C4-O5 174°; C3-C4-O5-H18 54°; C2-C3-S6-C7 62°; C3-S6-C7-C8 154° | 0.00
- 2: C1-C2-C3-C4 -125°; C2-C3-C4-O5 173°; C3-C4-O5-H18 52°; C2-C3-S6-C7 -72°; C3-S6-C7-C8 -155° | 0.65
- 3: C1-C2-C3-C4 -123°; C2-C3-C4-O5 173°; C3-C4-O5-H18 51°; C2-C3-S6-C7 -73°; C3-S6-C7-C8 -156° | 1.10
- 4: C1-C2-C3-C4 -122°; C2-C3-C4-O5 173°; C3-C4-O5-H18 52°; C2-C3-S6-C7 -75°; C3-S6-C7-C8 -178° | 1.25
- 5: C1-C2-C3-C4 -116°; C2-C3-C4-O5 179°; C3-C4-O5-H18 50°; C2-C3-S6-C7 58°; C3-S6-C7-C8 -148° | 1.42

## C=C[C@H](CO)S/C=C/O

- 1: C1-C2-C3-C4 -128°; C2-C3-C4-O5 173°; C3-C4-O5-H16 52°; C2-C3-S6-C7 -71°; C3-S6-C7-C8 -112° | 0.00
- 2: C1-C2-C3-C4 10°; C2-C3-C4-O5 176°; C3-C4-O5-H16 48°; C2-C3-S6-C7 60°; C3-S6-C7-C8 113° | 0.12
- 3: C1-C2-C3-C4 -119°; C2-C3-C4-O5 64°; C3-C4-O5-H16 -53°; C2-C3-S6-C7 -69°; C3-S6-C7-C8 108° | 0.47
- 4: C1-C2-C3-C4 -132°; C2-C3-C4-O5 -55°; C3-C4-O5-H16 -57°; C2-C3-S6-C7 -53°; C3-S6-C7-C8 -113° | 0.60
- 5: C1-C2-C3-C4 -121°; C2-C3-C4-O5 179°; C3-C4-O5-H16 43°; C2-C3-S6-C7 58°; C3-S6-C7-C8 105° | 0.68

## C=C[C@H](CO)S/C=C\O

- 1: C1-C2-C3-C4 -131°; C2-C3-C4-O5 174°; C3-C4-O5-H16 53°; C2-C3-S6-C7 -77°; C3-S6-C7-C8 102° | 0.00
- 2: C1-C2-C3-C4 -6°; C2-C3-C4-O5 -70°; C3-C4-O5-H16 42°; C2-C3-S6-C7 -173°; C3-S6-C7-C8 -88°; hydrogen bond O9-H···O5 1.93 Å | 0.07
- 3: C1-C2-C3-C4 -117°; C2-C3-C4-O5 171°; C3-C4-O5-H16 166°; C2-C3-S6-C7 -112°; C3-S6-C7-C8 -75°; hydrogen bond O9-H···O5 1.93 Å | 1.41
- 4: C1-C2-C3-C4 -123°; C2-C3-C4-O5 -59°; C3-C4-O5-H16 -174°; C2-C3-S6-C7 8°; C3-S6-C7-C8 79°; hydrogen bond O9-H···O5 1.90 Å | 2.03
- 5: C1-C2-C3-C4 7°; C2-C3-C4-O5 -65°; C3-C4-O5-H16 -160°; C2-C3-S6-C7 17°; C3-S6-C7-C8 77°; hydrogen bond O9-H···O5 1.84 Å | 2.63